Calculated geometry (gas phase, Å, at the energy minimum)

C=CCc1cc(COC)no1, C8H11NO2:

Rotational constants (GHz): 2.038, 0.583, 0.501

22
C=CCc1cc(COC)no1
C 2.9929 -2.0362 1.2969
C 2.8407 -0.7882 0.8606
C 1.9848 0.2346 1.5425
C 0.8562 0.6810 0.6779
C 0.2788 0.1751 -0.4388
C -0.7679 1.0954 -0.7231
C -1.7606 1.0471 -1.8422
O -2.4240 -0.1959 -1.9069
C -3.2910 -0.3924 -0.8074
N -0.8140 2.0642 0.1540
O 0.2280 1.8132 1.0477
H 2.4928 -2.3817 2.1921
H 3.6227 -2.7412 0.7746
H 3.3479 -0.4681 -0.0424
H 2.5765 1.1134 1.8074
H 1.5848 -0.1727 2.4729
H 0.5387 -0.7209 -0.9713
H -1.2500 1.1646 -2.7963
H -2.4701 1.8706 -1.7179
H -2.7444 -0.4004 0.1387
H -3.7721 -1.3545 -0.9527
H -4.0509 0.3931 -0.7662

C=CCc1cc(COC)on1, C8H11NO2:

Rotational constants (GHz): 2.078, 0.540, 0.443

22
C=CCc1cc(COC)on1
C 0.8232 -3.3536 -2.0005
C 1.2301 -2.0980 -2.1727
C 2.1382 -1.3700 -1.2257
C 1.4742 -0.1607 -0.6480
C 0.2761 -0.0981 0.1204
C 0.1308 1.2228 0.3672
C -0.8911 2.0146 1.1001
O -1.7754 1.1184 1.7191
C -2.8000 1.8064 2.4028
O 1.1329 1.9208 -0.1901
N 1.9890 1.0259 -0.8427
H 0.1672 -3.8337 -2.7116
H 1.1413 -3.9338 -1.1443
H 0.8930 -1.5370 -3.0369
H 2.4372 -2.0408 -0.4188
H 3.0410 -1.0389 -1.7397
H -0.3684 -0.8990 0.4293
H -1.4239 2.6681 0.3981
H -0.3982 2.6579 1.8388
H -3.4351 1.0587 2.8667
H -2.3863 2.4598 3.1762
H -3.3958 2.4102 1.7124

C=CCc1ccon1, C6H7NO:

Rotational constants (GHz): 6.114, 1.229, 1.086

15
C=CCc1ccon1
C 0.3492 -0.4404 -2.5642
C -0.3074 0.2435 -1.6297
C -1.0141 -0.3887 -0.4672
C -0.4415 0.0598 0.8395
C 0.9029 -0.0478 1.2978
C 0.8607 0.5138 2.5263
O -0.3794 0.9355 2.8119
N -1.2050 0.6440 1.7275
H 0.4011 -1.5211 -2.5346
H 0.8427 0.0598 -3.3843
H -0.3436 1.3258 -1.6810
H -2.0720 -0.1248 -0.4719
H -0.9402 -1.4747 -0.5424
H 1.7470 -0.4684 0.7837
H 1.5998 0.6835 3.2887

C=Cc1cc(-c2cccs2)on1, C9H7NOS:

Rotational constants (GHz): 2.414, 0.442, 0.373

19
C=Cc1cc(-c2cccs2)on1
C 1.9044 -1.6654 3.2661
C 1.0414 -2.2596 2.4396
C 0.4181 -1.5900 1.3061
C 0.5613 -0.2485 0.8536
C -0.2493 -0.1850 -0.2339
C -0.5805 0.8668 -1.1672
C -1.4317 0.7924 -2.2404
C -1.5218 2.0190 -2.9461
C -0.7400 2.9958 -2.3970
S 0.1091 2.4356 -1.0219
O -0.8409 -1.3791 -0.4375
N -0.4129 -2.2666 0.5449
H 2.1946 -0.6320 3.1365
H 2.3410 -2.2029 4.0936
H 0.7600 -3.2944 2.5798
H 1.1657 0.5379 1.2671
H -1.9621 -0.1096 -2.5014
H -2.1379 2.1716 -3.8177
H -0.6185 4.0141 -2.7240

C=Cc1cc(C(=O)O)on1, C6H5NO3:

Rotational constants (GHz): 3.661, 0.783, 0.645

15
C=Cc1cc(C(=O)O)on1
C 0.1666 2.2382 -2.1090
C -0.8297 1.7720 -1.3540
C -0.6782 0.6799 -0.4021
C 0.4719 -0.0899 -0.0700
C 0.0123 -0.9498 0.8684
C 0.7282 -2.0070 1.6039
O 1.8962 -2.2397 1.4361
O -0.0611 -2.6633 2.4622
O -1.2949 -0.7451 1.1060
N -1.7248 0.2899 0.2962
H 0.0037 3.0506 -2.8002
H 1.1634 1.8226 -2.0568
H -1.8221 2.1966 -1.4168
H 1.4729 -0.0284 -0.4538
H 0.4955 -3.3265 2.8898

C=Cc1cc(C(=O)OC)on1, C7H7NO3:

Rotational constants (GHz): 3.561, 0.565, 0.489

18
C=Cc1cc(C(=O)OC)on1
C -2.3047 -2.5373 1.9990
C -1.1561 -1.9538 2.3463
C -0.4226 -1.0349 1.4865
C -0.7284 -0.5656 0.1781
C 0.3059 0.2585 -0.1092
C 0.5646 1.0513 -1.3275
O -0.1843 1.0472 -2.2713
O 1.6962 1.7462 -1.2457
C 1.9886 2.5320 -2.4097
O 1.1773 0.3053 0.9138
N 0.7077 -0.5176 1.9216
H -2.8087 -3.2111 2.6746
H -2.7674 -2.3584 1.0383
H -0.7055 -2.1436 3.3109
H -1.5675 -0.7912 -0.4528
H 2.0815 1.8892 -3.2805
H 2.9265 3.0277 -2.1924
H 1.1969 3.2561 -2.5801